A distorted molecule, calculated positions (Å), relaxed positions (Å), forces (meV/Å, ±9) and work on the way back, half of force times distance (meV). Atoms in the order of the SMILES, hydrogens last

NCCC(=S)Oc1ccccc1

atom	x (Å)	y (Å)	z (Å)	x0 (Å)	y0 (Å)	z0 (Å)	Fx (meV/Å)	Fy (meV/Å)	Fz (meV/Å)	work (meV)
N1	-2.300	-0.907	1.803	-2.300	-0.907	1.803	3	-9	14	0
C2	-2.673	-1.344	0.461	-2.673	-1.344	0.461	-11	2	-15	0
C3	-2.643	-0.157	-0.495	-2.643	-0.157	-0.495	-17	3	-13	0
C4	-1.329	0.568	-0.439	-1.329	0.568	-0.439	1	-71	-26	0
S5	-1.142	2.147	-0.114	-1.142	2.147	-0.114	25	22	8	0
O6	-0.337	-0.297	-0.711	-0.337	-0.297	-0.711	-146	24	-210	0
C7	0.983	0.123	-0.540	0.983	0.123	-0.540	-1514	-328	-502	0
C8	1.724	0.474	-1.654	1.724	0.474	-1.654	14	8	-141	0
C9	3.060	0.821	-1.480	3.060	0.821	-1.480	535	357	-1558	0
C10	3.627	0.811	-0.212	3.627	0.811	-0.212	2929	1682	-6541	0
C11	2.727	0.454	0.598	2.859	0.452	0.893	6283	-78	13919	2468
C12	1.524	0.104	0.734	1.524	0.104	0.734	-6828	-1600	-2261	0
H13	-2.945	-0.203	2.138	-2.945	-0.203	2.138	6	3	2	0
H14	-2.343	-1.680	2.453	-2.343	-1.680	2.453	1	7	-2	0
H15	-1.944	-2.085	0.137	-1.944	-2.085	0.137	1	-7	-6	0
H16	-3.665	-1.805	0.401	-3.665	-1.805	0.401	10	6	5	0
H17	-3.432	0.554	-0.259	-3.432	0.554	-0.259	7	-6	6	0
H18	-2.800	-0.513	-1.516	-2.800	-0.513	-1.516	0	2	12	0
H19	1.259	0.478	-2.629	1.259	0.478	-2.629	7	-3	35	0
H20	3.654	1.102	-2.338	3.654	1.102	-2.338	-80	-1	-191	0
H21	4.665	1.083	-0.082	4.665	1.083	-0.082	-291	-147	484	0
H22	3.299	0.446	1.879	3.299	0.446	1.879	-1434	15	-3216	0
H23	0.897	-0.172	1.570	0.897	-0.172	1.570	499	120	195	0

Sum of the work: 2468 meV. Energy above the relaxed shape: 2876 meV